Electron affinities of radicals (calculated, gas phase, 298.15 K, from a machine-learned potential, ±2 kJ/mol)

| radical | anion | electron affinity (kJ/mol) |
| --- | --- | --- |
| CSC1CCCC([NH])N1 | CSC1CCCC([NH-])N1 | 122.1 |
| [CH2]C(=O)NC1CCCC(SC)N1 | [CH2-]C(=O)NC1CCCC(SC)N1 | 184.3 |
| CSC1CCCC([S])N1 | CSC1CCCC([S-])N1 | 231.4 |
| FC(F)(F)C1CCCC(C(F)(F)F)[N]1 | FC(F)(F)C1CCCC(C(F)(F)F)[N-]1 | 186.4 |
| FC(F)(F)C1CCCC([S])N1 | FC(F)(F)C1CCCC([S-])N1 | 246.4 |